**Tautomers (calculated, isolated molecules, 298.15 K, from a machine-learned potential, ±0.5 kcal/mol)**

| tautomer A | tautomer B | ΔH (A to B) (kcal/mol) | ΔG (A to B) (kcal/mol) |
| --- | --- | --- | --- |
| Sc1ccc(Br)cc1 | S=C1C=CC(Br)=CC1 | 25.3 | 25.5 |
| Sc1ccc(C2CC2)cc1 | S=C1C=CC(C2CC2)=CC1 | 24.8 | 25.2 |
| Sc1ccc(Cc2ccccc2)cc1 | S=C1C=CC(Cc2ccccc2)=CC1 | 23.8 | 24.1 |
| Sc1ccc(Cl)cc1 | S=C1C=CC(Cl)=CC1 | 25.3 | 25.5 |
| [N-]=[N+]=Nc1ccc(O)cc1 | [N-]=[N+]=NC1=CCC(=O)C=C1 | 17.7 | 17.1 |
| [N-]=[N+]=Nc1ccc(O)cc1 | [N-]=[NH+]N=C1C=CC(=O)C=C1 | 51.4 | 51.1 |
| [N-]=[N+]=Nc1ccc(S)cc1 | [N-]=[NH+]N=C1C=CC(=S)C=C1 | 54.7 | 55.5 |
| [N-]=[N+]=Nc1ccc(S)cc1 | [N-]=[N+]=NC1=CCC(=S)C=C1 | 24.9 | 25.5 |
| C#Cc1cccc(C(C)=O)c1 | C#Cc1cccc(C(=C)O)c1 | 12.2 | 12.5 |
| C#Cc1cccc(O)c1 | C#CC1=CC=CC(=O)C1 | 17.0 | 16.2 |